## Conformers (calculated, gas phase, atoms numbered as in the SMILES, hydrogens last, from a machine-learned potential, ±0.1 kcal/mol)

### CS(=O)(=O)[C@@H]1CC[C@H](C(=O)O)C[C@@H]1S

conformer	shape	relative energy (kcal/mol)
1	C1-S2-C5-C6 -157°; C7-C8-C9-O10 -2°; C8-C9-O11-H24 180°; C12-C13-S14-H28 62°; S2 on C5 axial; C9 on C8 equatorial; S14 on C13 equatorial	0.00
2	C1-S2-C5-C6 -58°; C7-C8-C9-O10 -2°; C8-C9-O11-H24 180°; C12-C13-S14-H28 -77°; S2 on C5 axial; C9 on C8 equatorial; S14 on C13 equatorial	0.38
3	C1-S2-C5-C6 -51°; C7-C8-C9-O10 -4°; C8-C9-O11-H24 179°; C12-C13-S14-H28 68°; S2 on C5 axial; C9 on C8 equatorial; S14 on C13 equatorial	1.59
4	C1-S2-C5-C6 90°; C7-C8-C9-O10 -67°; C8-C9-O11-H24 -179°; C12-C13-S14-H28 57°; S2 on C5 axial; C9 on C8 equatorial; S14 on C13 equatorial	1.67
5	C1-S2-C5-C6 93°; C7-C8-C9-O10 117°; C8-C9-O11-H24 179°; C12-C13-S14-H28 -150°; S2 on C5 axial; C9 on C8 equatorial; S14 on C13 equatorial	1.68

### CS(=O)(=O)[C@@H]1CC[C@H](C(=O)O)C[C@H]1S

conformer	shape	relative energy (kcal/mol)
1	C1-S2-C5-C6 81°; C7-C8-C9-O10 -111°; C8-C9-O11-H24 -179°; C12-C13-S14-H28 158°; S2 on C5 equatorial; C9 on C8 axial; S14 on C13 equatorial	0.00
2	C1-S2-C5-C6 -152°; C7-C8-C9-O10 -129°; C8-C9-O11-H24 179°; C12-C13-S14-H28 51°; S2 on C5 equatorial; C9 on C8 axial; S14 on C13 equatorial	0.12
3	C1-S2-C5-C6 -61°; C7-C8-C9-O10 1°; C8-C9-O11-H24 -179°; C12-C13-S14-H28 -165°; S2 on C5 axial; C9 on C8 equatorial; S14 on C13 axial	0.58
4	C1-S2-C5-C6 -51°; C7-C8-C9-O10 13°; C8-C9-O11-H24 -178°; C12-C13-S14-H28 173°; S2 on C5 equatorial; C9 on C8 axial; S14 on C13 equatorial	0.59
5	C1-S2-C5-C6 -160°; C7-C8-C9-O10 20°; C8-C9-O11-H24 -178°; C12-C13-S14-H28 -55°; S2 on C5 equatorial; C9 on C8 axial; S14 on C13 equatorial	1.32

### CN(C)C[C@@H](CC=O)c1ccc(C#N)cc1

conformer	shape	relative energy (kcal/mol)
1	C1-N2-C4-C5 68°; N2-C4-C5-C6 56°; C4-C5-C6-C7 -164°; C5-C6-C7-O8 9°; C4-C5-C9-C10 119°	0.00
2	C1-N2-C4-C5 83°; N2-C4-C5-C6 62°; C4-C5-C6-C7 -63°; C5-C6-C7-O8 140°; C4-C5-C9-C10 113°	0.82
3	C1-N2-C4-C5 175°; N2-C4-C5-C6 -172°; C4-C5-C6-C7 -161°; C5-C6-C7-O8 10°; C4-C5-C9-C10 -44°	0.96
4	C1-N2-C4-C5 170°; N2-C4-C5-C6 -178°; C4-C5-C6-C7 -74°; C5-C6-C7-O8 -7°; C4-C5-C9-C10 125°	1.35

### CN(C)C/C(O)=C/OC(F)(F)F

conformer	shape	relative energy (kcal/mol)
1	C1-N2-C4-C5 164°; N2-C4-C5-O6 -41°; C4-C5-O6-H21 16°; C5-C7-O8-C9 126°; C7-O8-C9-F10 58°; hydrogen bond O6-H···N2 2.09 Å	0.00
2	C1-N2-C4-C5 73°; N2-C4-C5-O6 42°; C4-C5-O6-H21 -17°; C5-C7-O8-C9 150°; C7-O8-C9-F10 -60°; hydrogen bond O6-H···N2 2.11 Å	0.29
3	C1-N2-C4-C5 -77°; N2-C4-C5-O6 163°; C4-C5-O6-H21 177°; C5-C7-O8-C9 -134°; C7-O8-C9-F10 61°	0.99
4	C1-N2-C4-C5 -57°; N2-C4-C5-O6 -69°; C4-C5-O6-H21 179°; C5-C7-O8-C9 125°; C7-O8-C9-F10 -63°	1.91

### O=CCC(=O)/C=C(/O)c1ccc([N+](=O)[O-])cc1

conformer	shape	relative energy (kcal/mol)
1	O1-C2-C3-C4 -2°; C2-C3-C4-O5 96°; C3-C4-C6-C7 155°; C6-C7-O8-H22 168°; C6-C7-C9-C10 131°	0.00
2	O1-C2-C3-C4 127°; C2-C3-C4-O5 69°; C3-C4-C6-C7 -175°; C6-C7-O8-H22 172°; C6-C7-C9-C10 -57°	0.49
3	O1-C2-C3-C4 -128°; C2-C3-C4-O5 -1°; C3-C4-C6-C7 179°; C6-C7-O8-H22 -171°; C6-C7-C9-C10 57°	0.57
4	O1-C2-C3-C4 -3°; C2-C3-C4-O5 -107°; C3-C4-C6-C7 9°; C6-C7-O8-H22 4°; C6-C7-C9-C10 77°	1.31

### O=CCC(=O)/C=C(\O)c1ccc([N+](=O)[O-])cc1

conformer	shape	relative energy (kcal/mol)
1	O1-C2-C3-C4 125°; C2-C3-C4-O5 74°; C3-C4-C6-C7 177°; C6-C7-O8-H22 0°; C6-C7-C9-C10 -162°; hydrogen bond O8-H···O5 1.63 Å	0.00
2	O1-C2-C3-C4 -134°; C2-C3-C4-O5 -61°; C3-C4-C6-C7 -178°; C6-C7-O8-H22 0°; C6-C7-C9-C10 -10°; hydrogen bond O8-H···O5 1.62 Å	0.03
3	O1-C2-C3-C4 128°; C2-C3-C4-O5 71°; C3-C4-C6-C7 178°; C6-C7-O8-H22 0°; C6-C7-C9-C10 -9°; hydrogen bond O8-H···O5 1.62 Å	0.05
4	O1-C2-C3-C4 9°; C2-C3-C4-O5 128°; C3-C4-C6-C7 -177°; C6-C7-O8-H22 -1°; C6-C7-C9-C10 24°; hydrogen bond O8-H···O5 1.65 Å	0.69
5	O1-C2-C3-C4 -3°; C2-C3-C4-O5 -104°; C3-C4-C6-C7 -179°; C6-C7-O8-H22 1°; C6-C7-C9-C10 21°; hydrogen bond O8-H···O5 1.64 Å	0.89